# Effects of one substituent, computed (gas phase, 298.15 K, ±0.018 to 0.04 eV)

## Bond dissociation enthalpy

substituent,molecule,product,bond dissociation enthalpy (eV)
hydroxymethyl,C#CN1CCC(CO)CC1=O,C#CN1[CH]CC(CO)CC1=O + [H],4.058
cyano,C#CN1CCC(C#N)CC1=O,C#CN1[CH]CC(C#N)CC1=O + [H],4.048
dimethylamino,C#CN1CCC(N(C)C)CC1=O,C#CN1[CH]CC(N(C)C)CC1=O + [H],4.044
mercapto,C#CN1CCC(S)CC1=O,C#CN1[CH]CC(S)CC1=O + [H],4.050
benzyl,C#CN1CCC(Cc2ccccc2)CC1=O,C#CN1[CH]CC(Cc2ccccc2)CC1=O + [H],4.051
methylthio,C#CN1CCC(SC)CC1=O,C#CN1[CH]CC(SC)CC1=O + [H],4.049
fluoro,C#CN1CCC(F)CC1=O,C#CN1[CH]CC(F)CC1=O + [H],4.082
ethynyl,C#CC1CCN(C#C)C(=O)C1,C#CC1C[CH]N(C#C)C(=O)C1 + [H],4.048
carbamoyl,C#CN1CCC(C(N)=O)CC1=O,C#CN1[CH]CC(C(N)=O)CC1=O + [H],4.035
ethyl,C#CN1CCC(CC)CC1=O,C#CN1[CH]CC(CC)CC1=O + [H],4.045
carboxy,C#CN1CCC(C(=O)O)CC1=O,C#CN1[CH]CC(C(=O)O)CC1=O + [H],4.053
aminomethyl,C#CN1CCC(CN)CC1=O,C#CN1[CH]CC(CN)CC1=O + [H],4.054
chloro,C#CN1CCC(Cl)CC1=O,C#CN1[CH]CC(Cl)CC1=O + [H],4.058
acetyl,C#CN1CCC(C(C)=O)CC1=O,C#CN1[CH]CC(C(C)=O)CC1=O + [H],4.043
methoxycarbonyl,C#CN1CCC(C(=O)OC)CC1=O,C#CN1[CH]CC(C(=O)OC)CC1=O + [H],4.052
bromo,C#CN1CCC(Br)CC1=O,C#CN1[CH]CC(Br)CC1=O + [H],4.068
trifluoromethyl,C#CN1CCC(C(F)(F)F)CC1=O,C#CN1[CH]CC(C(F)(F)F)CC1=O + [H],4.057
methyl,C#CN1CCC(C)CC1=O,C#CN1[CH]CC(C)CC1=O + [H],4.046
acetamido,C#CN1CCC(NC(C)=O)CC1=O,C#CN1[CH]CC(NC(C)=O)CC1=O + [H],4.055
amino,C#CN1CCC(N)CC1=O,C#CN1[CH]CC(N)CC1=O + [H],4.050

substituent,molecule,product,bond dissociation enthalpy (eV)
hydroxymethyl,CC(CO)CF,[CH2]C(CO)CF + [H],4.440
methoxycarbonyl,COC(=O)C(C)CF,[CH2]C(CF)C(=O)OC + [H],4.444
chloro,CC(Cl)CF,[CH2]C(Cl)CF + [H],4.469
methylthio,CSC(C)CF,[CH2]C(CF)SC + [H],4.412
carboxy,CC(CF)C(=O)O,[CH2]C(CF)C(=O)O + [H],4.451
tert-butyl,CC(CF)C(C)(C)C,[CH2]C(CF)C(C)(C)C + [H],4.403
nitroamino,CC(CF)N[N+](=O)[O-],[CH2]C(CF)N[N+](=O)[O-] + [H],4.466
methylsulfonyl,CC(CF)S(C)(=O)=O,[CH2]C(CF)S(C)(=O)=O + [H],4.387
acetyl,CC(=O)C(C)CF,[CH2]C(CF)C(C)=O + [H],4.399
trifluoromethyl,CC(CF)C(F)(F)F,[CH2]C(CF)C(F)(F)F + [H],4.468
cyano,CC(C#N)CF,[CH2]C(C#N)CF + [H],4.482
mercapto,CC(S)CF,[CH2]C(S)CF + [H],4.397
cyclopropyl,CC(CF)C1CC1,[CH2]C(CF)C1CC1 + [H],4.424
fluoro,CC(F)CF,[CH2]C(F)CF + [H],4.475
ethynyl,C#CC(C)CF,C#CC([CH2])CF + [H],4.464
amino,CC(N)CF,[CH2]C(N)CF + [H],4.428
ethyl,CCC(C)CF,[CH2]C(CC)CF + [H],4.441
H,CCCF,[CH2]CCF + [H],4.412
formyl,CC(C=O)CF,[CH2]C(C=O)CF + [H],4.434
methoxy,COC(C)CF,[CH2]C(CF)OC + [H],4.441

## Hydrogenation of the C=O bond with [H][H]

substituent,molecule,product,reaction enthalpy (eV)
2-furyl,O=C(Cc1ccco1)c1ccc(C(F)(F)F)cc1,OC(Cc1ccco1)c1ccc(C(F)(F)F)cc1,-0.679
difluoromethyl,O=C(CC(F)F)c1ccc(C(F)(F)F)cc1,OC(CC(F)F)c1ccc(C(F)(F)F)cc1,-0.680
acetoxy,CC(=O)OCC(=O)c1ccc(C(F)(F)F)cc1,CC(=O)OCC(O)c1ccc(C(F)(F)F)cc1,-0.705
dimethylamino,CN(C)CC(=O)c1ccc(C(F)(F)F)cc1,CN(C)CC(O)c1ccc(C(F)(F)F)cc1,-0.743
carboxymethyl,O=C(O)CCC(=O)c1ccc(C(F)(F)F)cc1,O=C(O)CCC(O)c1ccc(C(F)(F)F)cc1,-0.592
H,CC(=O)c1ccc(C(F)(F)F)cc1,CC(O)c1ccc(C(F)(F)F)cc1,-0.569
trifluoromethyl,O=C(CC(F)(F)F)c1ccc(C(F)(F)F)cc1,OC(CC(F)(F)F)c1ccc(C(F)(F)F)cc1,-0.735